## Computed proton affinities (isolated molecules, 298.15 K, ±0.02 eV)

### N#CCC(=O)Nc1cccc(N)c1

{"ion_formed": "N#CCC(=O)Nc1cccc([NH3+])c1", "atom": "N", "proton_affinity_ev": 9.120}
{"ion_formed": "N#CCC(=[OH+])Nc1cccc(N)c1", "atom": "O", "proton_affinity_ev": 8.796}
{"ion_formed": "[NH+]#CCC(=O)Nc1cccc(N)c1", "atom": "N", "proton_affinity_ev": 8.301}

### N#CCC(=O)Nc1cccc(S)c1

{"ion_formed": "N#CCC(=[OH+])Nc1cccc(S)c1", "atom": "O", "proton_affinity_ev": 8.615}
{"ion_formed": "N#CCC(=O)Nc1cccc([SH2+])c1", "atom": "S", "proton_affinity_ev": 8.221}
{"ion_formed": "[NH+]#CCC(=O)Nc1cccc(S)c1", "atom": "N", "proton_affinity_ev": 8.111}